Conformers, calculated (gas phase, atoms numbered as in the SMILES, hydrogens last, machine-learned potential, ±0.1 kcal/mol)

CSCC(=O)B(O)O

conformer,shape,ΔE (kcal/mol)
1,C1-S2-C3-C4 -73°; S2-C3-C4-O5 98°; C3-C4-B6-O7 -13°; C4-B6-O7-H14 -179°; C4-B6-O8-H15 0°,0.00
2,C1-S2-C3-C4 61°; S2-C3-C4-O5 -129°; C3-C4-B6-O7 -15°; C4-B6-O7-H14 -8°; C4-B6-O8-H15 2°; hydrogen bond O8-H···O5 2.27 Å,1.74
3,C1-S2-C3-C4 -65°; S2-C3-C4-O5 105°; C3-C4-B6-O7 -136°; C4-B6-O7-H14 -179°; C4-B6-O8-H15 1°,3.10
4,C1-S2-C3-C4 -163°; S2-C3-C4-O5 -131°; C3-C4-B6-O7 168°; C4-B6-O7-H14 2°; C4-B6-O8-H15 -9°; hydrogen bond O7-H···O5 2.26 Å,3.91

O=N[C@H](CS)c1ccc([N+](=O)[O-])cc1

conformer,shape,ΔE (kcal/mol)
1,O1-N2-C3-C4 -111°; N2-C3-C4-S5 177°; C3-C4-S5-H18 65°; N2-C3-C6-C7 51°; C8-C9-N10-O11 1°,0.00
2,O1-N2-C3-C4 -126°; N2-C3-C4-S5 67°; C3-C4-S5-H18 -69°; N2-C3-C6-C7 56°; C8-C9-N10-O11 1°,0.38
3,O1-N2-C3-C4 -112°; N2-C3-C4-S5 -180°; C3-C4-S5-H18 -69°; N2-C3-C6-C7 53°; C8-C9-N10-O11 2°,0.78
4,O1-N2-C3-C4 17°; N2-C3-C4-S5 66°; C3-C4-S5-H18 77°; N2-C3-C6-C7 -117°; C8-C9-N10-O11 -180°,1.47
5,O1-N2-C3-C4 -105°; N2-C3-C4-S5 -63°; C3-C4-S5-H18 67°; N2-C3-C6-C7 36°; C8-C9-N10-O11 -1°,1.82